## Geometry (calculated, gas phase, Å, at the energy minimum)

37
C8H15N7O4S3
H 4.211 3.188 -2.981
H 4.049 4.075 -0.015
N 3.236 3.088 -3.229
C 0.738 0.739 -0.076
N 3.925 3.084 -0.187
H -0.084 2.176 -1.241
O 1.664 1.656 1.971
S 2.248 3.721 -2.105
C -2.236 -4.050 1.027
C -1.965 -4.253 2.367
S -1.392 -3.173 -0.220
H 1.781 3.175 0.117
N 0.272 -0.542 -0.445
N -3.884 -5.345 1.847
C -3.023 -5.058 2.822
H -3.018 -1.399 -0.066
N 0.925 0.804 1.517
C -1.541 0.965 -0.354
O 0.260 0.022 2.175
C 2.557 2.829 -0.569
H -2.232 1.411 -1.063
H -1.360 -0.694 -1.752
N -0.271 1.696 -0.366
O 0.909 3.421 -2.511
O 2.673 5.061 -1.867
N -3.389 -4.719 0.774
H -1.780 -1.284 1.209
H -1.124 -3.872 2.917
C -1.178 -0.490 -0.695
H 0.559 -1.295 0.164
H 4.129 2.578 0.665
S 2.344 1.051 -0.839
H -3.196 -5.447 3.811
H 2.980 2.144 -3.484
C -1.954 -1.480 0.153
H -1.981 1.015 0.643
H -3.852 -4.797 -0.113
SMILES: N[C@H](S[C@@]1([N+](=O)[O-])NC[C@H](CSc2ccn[nH]2)N1)S(N)(=O)=O

27
C8H16O2S
H -0.597 -1.170 -1.881
H -4.125 -2.791 -2.272
H 2.382 2.969 2.520
H 1.402 -0.021 -0.726
H 3.414 0.708 2.184
O -3.203 -0.189 -1.636
H 1.266 2.474 -0.293
H 0.296 2.893 1.133
S -2.761 -1.407 -1.021
H 3.408 0.976 0.430
H 0.925 0.727 2.187
C 2.532 2.681 1.480
C -3.045 -2.726 -2.162
C -0.992 -1.350 -0.881
O -3.297 -1.802 0.250
C 1.374 0.890 1.204
H -0.669 -2.332 -0.532
H -0.949 0.707 -0.275
C 2.882 1.182 1.363
H 3.195 3.399 1.004
H -2.653 -3.651 -1.749
C 1.185 2.369 0.791
C 0.937 -0.198 0.249
H -2.584 -2.485 -3.115
H -1.048 -0.435 1.056
H 1.305 -1.166 0.602
C -0.577 -0.252 0.089
SMILES: CS(=O)(=O)CCCC1CCC1

38
C13H17N5O3
H -0.333 -1.323 2.442
C -0.560 -1.040 0.265
H -0.785 -1.747 -1.813
N 2.740 -0.948 -3.959
C 0.610 0.736 4.841
N 1.379 2.903 -0.129
H 1.122 -1.688 1.497
H 0.088 -0.205 4.992
H 1.297 2.966 1.924
C 1.032 2.387 1.049
H 1.245 2.605 -2.161
C 0.033 -1.731 1.505
H -0.497 -2.988 -0.617
H -0.262 -2.780 1.489
C 0.031 0.371 0.106
H -2.490 -1.956 0.540
C -1.386 0.611 -2.904
H -1.957 1.146 -2.152
C -2.086 -0.952 0.405
H -2.536 -0.530 -0.494
C -0.227 -1.974 -0.910
H -2.370 -0.342 1.259
C 0.342 0.971 -1.126
H 0.839 -1.970 -1.140
N 0.625 -0.605 -4.405
O -1.227 0.841 2.979
N -0.035 0.421 -2.387
H -0.033 1.554 5.155
H 1.547 0.748 5.383
C 0.869 -0.136 -3.198
O 2.120 -0.285 -2.806
C 1.005 2.197 -1.186
H -1.361 1.189 -3.826
C 0.355 1.181 1.215
O 0.965 0.887 3.459
C -0.078 0.924 2.622
H -1.859 -0.349 -3.112
N 1.838 -1.088 -4.801
SMILES: COC(=O)c1cncc(N(C)c2nnno2)c1C(C)(C)C

16
C7H6FNO
F 2.221 -0.845 -0.162
H -0.655 0.655 -2.204
H -1.508 1.483 2.414
H -1.747 1.193 -0.061
C -0.385 -1.445 -2.036
C -0.870 0.831 0.458
H 1.038 0.118 -2.196
C 0.402 0.512 2.451
H 0.547 0.614 3.517
O -1.338 -1.717 -2.721
C 0.056 -0.027 -1.742
H 0.224 -2.237 -1.568
N 1.389 -0.101 1.781
C 1.227 -0.231 0.494
C -0.741 0.992 1.835
C 0.138 0.206 -0.261
SMILES: O=CCc1cccnc1F

42
C17H22N2O
C -1.529 -2.829 1.470
H 2.241 3.826 -0.514
H -0.909 0.888 -4.343
C -1.741 -0.113 -2.639
C -0.161 1.620 -1.120
C -1.767 -0.185 -1.251
C 0.742 2.701 -3.217
C -1.517 -3.073 3.010
H 2.675 -2.081 2.710
H -1.612 -4.135 3.241
H 1.977 4.397 -2.732
H 2.677 -1.999 0.331
C -0.979 0.671 -0.482
O -0.257 -2.584 3.528
N 1.742 3.153 -1.078
H -2.402 -0.905 -0.753
H 0.806 -3.476 2.015
H 1.623 -0.662 2.814
H 0.352 4.454 -2.031
H 0.277 -1.339 -0.579
H 2.035 -0.367 0.516
H -2.355 -0.780 -3.227
C 1.199 3.792 -2.269
C -0.138 1.696 -2.515
H 0.014 3.313 0.158
C 0.680 2.554 -0.286
C -1.021 0.602 0.994
C 1.862 -1.418 0.760
H 1.125 2.000 0.541
H -1.304 -3.744 0.925
C -0.930 0.823 -3.262
H 0.202 3.130 -4.063
H -2.308 -2.530 3.523
H 1.621 2.190 -3.614
N 0.566 -1.911 0.201
H -1.270 1.528 1.503
H -2.488 -2.437 1.135
C -0.791 -0.472 1.759
C -0.357 -1.857 1.321
C 0.547 -2.474 2.380
H -0.912 -0.357 2.831
C 1.782 -1.612 2.306
SMILES: C(=C/[C@]12CCO[C@@H]1CCN2)/c1cccc2c1CNCC2